Calculated bond dissociation enthalpy by substituent (isolated molecules, 298.15 K, machine-learned potential, ±0.6 kcal/mol):

substituent,molecule,product,bond dissociation enthalpy (kcal/mol)
cyclopropyl,CN(C)c1ccc(C2CC2)nc1,CN(C)c1[c]cc(C2CC2)nc1 + [H],110.6
ethyl,CCc1ccc(N(C)C)cn1,CCc1c[c]c(N(C)C)cn1 + [H],110.6
methylthio,CSc1ccc(N(C)C)cn1,CSc1c[c]c(N(C)C)cn1 + [H],110.7
amino,CN(C)c1ccc(N)nc1,CN(C)c1[c]cc(N)nc1 + [H],110.7
acetyl,CC(=O)c1ccc(N(C)C)cn1,CC(=O)c1c[c]c(N(C)C)cn1 + [H],110.8
dimethylamino,CN(C)c1ccc(N(C)C)nc1,CN(C)c1[c]cc(N(C)C)nc1 + [H],110.8
formyl,CN(C)c1ccc(C=O)nc1,CN(C)c1[c]cc(C=O)nc1 + [H],111.0
carbamoyl,CN(C)c1ccc(C(N)=O)nc1,CN(C)c1[c]cc(C(N)=O)nc1 + [H],111.0
carboxy,CN(C)c1ccc(C(=O)O)nc1,CN(C)c1[c]cc(C(=O)O)nc1 + [H],111.4
trifluoromethyl,CN(C)c1ccc(C(F)(F)F)nc1,CN(C)c1[c]cc(C(F)(F)F)nc1 + [H],111.6
cyano,CN(C)c1ccc(C#N)nc1,CN(C)c1[c]cc(C#N)nc1 + [H],111.7
nitro,CN(C)c1ccc([N+](=O)[O-])nc1,CN(C)c1[c]cc([N+](=O)[O-])nc1 + [H],111.9

substituent,molecule,product,bond dissociation enthalpy (kcal/mol)
benzyl,Brc1ccc2ccc(Cc3ccccc3)nc2c1,Brc1[c]cc2ccc(Cc3ccccc3)nc2c1 + [H],114.4
tert-butyl,CC(C)(C)c1ccc2ccc(Br)cc2n1,CC(C)(C)c1ccc2c[c]c(Br)cc2n1 + [H],114.4
H,Brc1ccc2cccnc2c1,Brc1[c]cc2cccnc2c1 + [H],114.4
ethyl,CCc1ccc2ccc(Br)cc2n1,CCc1ccc2c[c]c(Br)cc2n1 + [H],114.4
phenyl,Brc1ccc2ccc(-c3ccccc3)nc2c1,Brc1[c]cc2ccc(-c3ccccc3)nc2c1 + [H],114.4
acetyl,CC(=O)c1ccc2ccc(Br)cc2n1,CC(=O)c1ccc2c[c]c(Br)cc2n1 + [H],114.4
carbamoyl,NC(=O)c1ccc2ccc(Br)cc2n1,NC(=O)c1ccc2c[c]c(Br)cc2n1 + [H],114.5
trifluoromethyl,FC(F)(F)c1ccc2ccc(Br)cc2n1,FC(F)(F)c1ccc2c[c]c(Br)cc2n1 + [H],114.5
chloro,Clc1ccc2ccc(Br)cc2n1,Clc1ccc2c[c]c(Br)cc2n1 + [H],114.6
bromo,Brc1ccc2ccc(Br)nc2c1,Brc1[c]cc2ccc(Br)nc2c1 + [H],114.6
mercapto,Sc1ccc2ccc(Br)cc2n1,Sc1ccc2c[c]c(Br)cc2n1 + [H],114.6
methylsulfonyl,CS(=O)(=O)c1ccc2ccc(Br)cc2n1,CS(=O)(=O)c1ccc2c[c]c(Br)cc2n1 + [H],114.6

substituent,molecule,product,bond dissociation enthalpy (kcal/mol)
cyclopropyl,CC(=O)NCNc1cccc(C2CC2)c1,CC(=O)N[CH]Nc1cccc(C2CC2)c1 + [H],92.5
phenyl,CC(=O)NCNc1cccc(-c2ccccc2)c1,CC(=O)N[CH]Nc1cccc(-c2ccccc2)c1 + [H],92.8
isopropyl,CC(=O)NCNc1cccc(C(C)C)c1,CC(=O)N[CH]Nc1cccc(C(C)C)c1 + [H],93.6
acetyl,CC(=O)NCNc1cccc(C(C)=O)c1,CC(=O)N[CH]Nc1cccc(C(C)=O)c1 + [H],93.6
methoxycarbonyl,COC(=O)c1cccc(NCNC(C)=O)c1,COC(=O)c1cccc(N[CH]NC(C)=O)c1 + [H],93.6
acetoxy,CC(=O)NCNc1cccc(OC(C)=O)c1,CC(=O)N[CH]Nc1cccc(OC(C)=O)c1 + [H],93.7
ethyl,CCc1cccc(NCNC(C)=O)c1,CCc1cccc(N[CH]NC(C)=O)c1 + [H],93.7
methylthio,CSc1cccc(NCNC(C)=O)c1,CSc1cccc(N[CH]NC(C)=O)c1 + [H],93.8
mercapto,CC(=O)NCNc1cccc(S)c1,CC(=O)N[CH]Nc1cccc(S)c1 + [H],93.9
carboxy,CC(=O)NCNc1cccc(C(=O)O)c1,CC(=O)N[CH]Nc1cccc(C(=O)O)c1 + [H],93.9
nitro,CC(=O)NCNc1cccc([N+](=O)[O-])c1,CC(=O)N[CH]Nc1cccc([N+](=O)[O-])c1 + [H],94.2
formyl,CC(=O)NCNc1cccc(C=O)c1,CC(=O)N[CH]Nc1cccc(C=O)c1 + [H],94.9